Computed geometry (gas phase, Å, at the energy minimum):

ClCc1cc(Oc2ccccc2)no1, C10H8ClNO2:

22
C10H8ClNO2
H 0.930 4.406 1.188
O 0.546 -2.538 0.405
H 1.887 -4.555 -0.900
O 0.093 0.567 -1.023
H 0.171 -4.904 -0.649
C 0.456 -1.743 -1.665
H 1.493 2.652 -0.490
H -1.099 4.166 2.583
C 0.290 3.544 1.071
H -2.557 2.185 2.306
C 0.621 -2.845 -0.902
C -0.216 1.471 -0.007
H -1.984 0.446 0.634
C -0.849 3.408 1.856
C 0.614 2.570 0.132
Cl 0.702 -4.625 -2.920
C -1.669 2.294 1.699
H 0.455 -1.655 -2.734
C 0.877 -4.280 -1.190
C -1.359 1.317 0.762
N 0.324 -1.159 0.537
C 0.274 -0.720 -0.693

Rotational constants (GHz): 2.438, 0.234, 0.226

O=C1CC[C@H](C(F)F)N1, C5H7F2NO:

16
C5H7F2NO
C -0.872 -0.498 -1.391
H 0.718 -1.790 -0.841
H -0.212 -1.053 1.673
F 0.783 0.403 2.603
N -1.176 0.430 -0.432
O -1.656 -0.992 -2.169
H 1.077 -0.806 -2.251
H -2.132 0.670 -0.239
C -0.222 0.033 1.771
H 1.521 1.140 -0.925
C -0.086 0.763 0.452
C 0.614 -0.792 -1.269
H 1.946 -0.030 0.317
C 1.148 0.301 -0.342
F -1.391 0.390 2.366
H -0.060 1.829 0.677

Rotational constants (GHz): 3.162, 1.111, 0.907

Cc1cc(F)c(C(C)(C)C)cc1C, C12H17F:

30
C12H17F
F 1.579 2.157 -0.187
C -0.434 -0.822 0.071
H -1.464 -1.145 0.098
C -1.124 2.583 1.043
H -0.175 2.879 -1.544
C 1.195 0.865 -0.074
H -2.806 0.446 0.860
H -1.220 2.052 1.991
C -0.158 0.544 -0.044
C 1.899 -1.426 0.119
H -2.813 0.294 -0.904
H -1.925 3.111 -1.527
H 0.566 -3.696 1.183
C -1.249 1.606 -0.133
H -3.388 1.774 -0.141
C 0.167 -3.252 0.270
H 3.232 0.264 -0.025
H -1.231 1.683 -2.302
C 2.992 -2.451 0.204
C -1.130 2.367 -1.459
H -1.921 3.326 0.987
H 2.923 -3.025 1.129
H 2.929 -3.163 -0.619
H 3.971 -1.979 0.170
H 0.556 -3.836 -0.566
C 0.551 -1.804 0.151
C 2.205 -0.075 0.005
C -2.642 0.981 -0.075
H -0.170 3.103 1.034
H -0.915 -3.364 0.285

Rotational constants (GHz): 1.345, 0.562, 0.437